Enthalpies of isomers, calculated (gas phase, 298.15 K)

C12H20N2OS (±0.3 kcal/mol)

| isomer | ΔH relative to the lowest isomer listed (kcal/mol) |
| --- | --- |
| C=C[C@H]1S[C@@H](NC)N[C@H]2CC[C@H](C(C)=O)[C@H]12 | 0.0 |
| C=C[C@H]1S[C@H](NC)N[C@@H]2CC[C@H](C(C)=O)[C@@H]21 | 0.4 |
| C=C[C@H]1S[C@H](NC)N[C@@H]2CC[C@H](C(C)=O)[C@H]21 | 0.6 |
| C=C[C@H]1S[C@H](NC)N[C@H]2CC[C@@H](C(C)=O)[C@@H]12 | 1.1 |

C10H21B2NO4 (±0.3 kcal/mol)

| isomer | ΔH relative to the lowest isomer listed (kcal/mol) |
| --- | --- |
| OB(O)[C@H]1CCC[C@H]2CNC[C@H](B(O)O)[C@@H]2C1 | 0.0 |
| OB(O)[C@H]1CCC[C@H]2CNC[C@H](B(O)O)[C@H]2C1 | 0.0 |
| OB(O)[C@H]1CCC[C@H]2CNC[C@@H](B(O)O)[C@@H]2C1 | 1.2 |
| OB(O)[C@H]1CCC[C@H]2CNC[C@@H](B(O)O)[C@H]2C1 | 2.9 |

C16H16ClN (±0.8 kcal/mol)

| isomer | ΔH relative to the lowest isomer listed (kcal/mol) |
| --- | --- |
| C/N=C(\CCc1ccccc1)c1ccc(Cl)cc1 | 0.0 |
| Nc1ccc([C@H]2CC[C@@H]2c2ccc(Cl)cc2)cc1 | 1.2 |
| CN(/C=C/c1ccc(Cl)cc1)Cc1ccccc1 | 7.4 |
| CN(/C=C/c1ccccc1)Cc1ccc(Cl)cc1 | 7.9 |

C15H25NO5S (±0.3 kcal/mol)

| isomer | ΔH relative to the lowest isomer listed (kcal/mol) |
| --- | --- |
| C[C@H](O[C@]12CCO[C@H]1SCN2)C(=O)[C@@]1(CCO)CCCCO1 | 0.0 |
| C[C@H](O[C@]12CCO[C@@H]1SCN2)C(=O)[C@]1(CCO)CCCCO1 | 17.7 |
| C[C@H](O[C@]12CCO[C@@H]1SCN2)C(=O)[C@@]1(CCO)CCCCO1 | 19.8 |

C10H14O (±0.5 kcal/mol)

| isomer | ΔH relative to the lowest isomer listed (kcal/mol) |
| --- | --- |
| COC[C@H](C)c1ccccc1 | 0.0 |
| C=C(C)[C@H](CC#CC)CC=O | 42.8 |
| C#CC[C@H](CC=O)C1CCC1 | 53.0 |
| C#C[C@H]1CCC[C@H](C2CC2)O1 | 54.0 |

C8H10O3 (±0.2 kcal/mol)

| isomer | ΔH relative to the lowest isomer listed (kcal/mol) |
| --- | --- |
| O=C[C@H]1CCC(=O)[C@H](C=O)C1 | 0.0 |
| O=C[C@H]1CCC(=O)[C@@H](C=O)C1 | 0.4 |